Bond dissociation enthalpies (computed, isolated molecules, 298.15 K, ±0.019 eV)

**CC(F)Oc1ccccc1**

bond,radicals formed,bond dissociation enthalpy (eV)
C-C,[CH3] + F[CH]Oc1ccccc1,4.113
C-F,C[CH]Oc1ccccc1 + [F],5.102
C-O,C[CH]F + [O]c1ccccc1,3.248
C-O,CC([O])F + [c]1ccccc1,4.342
C-H,[CH2]C(F)Oc1ccccc1 + [H],4.531
C-H,C[C](F)Oc1ccccc1 + [H],4.304
C-H,CC(F)Oc1[c]cccc1 + [H],4.914
C-H,CC(F)Oc1c[c]ccc1 + [H],4.883
C-H,CC(F)Oc1cc[c]cc1 + [H],4.926

**CC(F)P(C)C**

bond,radicals formed,bond dissociation enthalpy (eV)
C-C,[CH3] + CP(C)[CH]F,3.846
C-F,C[CH]P(C)C + [F],4.697
C-P,C[CH]F + C[P]C,3.079
C-P,C[P]C(C)F + [CH3],3.279
C-H,[CH2]C(F)P(C)C + [H],4.397
C-H,C[C](F)P(C)C + [H],4.133
C-H,[CH2]P(C)C(C)F + [H],4.273

**CC(F)S(C)(=O)=O**

bond,radicals formed,bond dissociation enthalpy (eV)
C-C,[CH3] + CS(=O)(=O)[CH]F,4.130
C-F,C[CH]S(C)(=O)=O + [F],4.801
C-S,C[CH]F + C[S](=O)=O,2.965
C-S,CC(F)[S](=O)=O + [CH3],3.152
C-H,[CH2]C(F)S(C)(=O)=O + [H],4.468
C-H,C[C](F)S(C)(=O)=O + [H],4.301
C-H,[CH2]S(=O)(=O)C(C)F + [H],4.546

**CC(F)S(C)=O**

bond,radicals formed,bond dissociation enthalpy (eV)
C-C,[CH3] + CS(=O)[CH]F,4.087
C-F,C[CH]S(C)=O + [F],4.772
C-S,C[CH]F + C[S]=O,2.254
C-S,CC(F)[S]=O + [CH3],2.419
C-H,[CH2]C(F)S(C)=O + [H],4.422
C-H,C[C](F)S(C)=O + [H],4.256
C-H,[CH2]S(=O)C(C)F + [H],4.408

**CC(F)[SiH3]**

bond,radicals formed,bond dissociation enthalpy (eV)
C-C,[CH3] + F[CH][SiH3],3.730
C-F,C[CH][SiH3] + [F],4.591
C-Si,C[CH]F + [SiH3],3.454
C-H,[CH2]C(F)[SiH3] + [H],4.351
C-H,C[C](F)[SiH3] + [H],3.993
Si-H,CC(F)[SiH2] + [H],4.018

**CC(F)c1ccc(Cl)cc1**

bond,radicals formed,bond dissociation enthalpy (eV)
C-C,[CH3] + F[CH]c1ccc(Cl)cc1,3.476
C-F,C[CH]c1ccc(Cl)cc1 + [F],4.404
C-C,C[CH]F + Clc1cc[c]cc1,4.482
C-Cl,CC(F)c1cc[c]cc1 + [Cl],4.209
C-H,[CH2]C(F)c1ccc(Cl)cc1 + [H],4.489
C-H,C[C](F)c1ccc(Cl)cc1 + [H],3.756
C-H,CC(F)c1[c]cc(Cl)cc1 + [H],4.888
C-H,CC(F)c1c[c]c(Cl)cc1 + [H],4.963